Calculated tautomeric equilibria (isolated molecules, 298.15 K, machine-learned potential, ±2 kJ/mol)

| tautomer A | tautomer B | ΔH (A to B) (kJ/mol) | ΔG (A to B) (kJ/mol) |
| --- | --- | --- | --- |
| C=C(O)C1=NNCC1 | CC(=O)C1CCN=N1 | -12 | -17 |
| C=C(O)C1CCN=N1 | CC(=O)C1CCN=N1 | -50 | -53 |
| CC(O)=C1CCN=N1 | CC(=O)C1CCN=N1 | -22 | -23 |
| CC(=O)C1=NNCC1 | CC(=O)C1CCN=N1 | 26 | 25 |
| C=CC(C)N=CCCO | C=CC(C)NC=CCO | 27 | 26 |
| CSc1ccc2[nH]c(OC(C)=O)nc2c1 | CSc1ccc2nc(OC(C)=O)[nH]c2c1 | 1 | 0 |
| C=C(O)Oc1nc2cc(SC)ccc2[nH]1 | CSc1ccc2nc(OC(C)=O)[nH]c2c1 | -92 | -94 |
| C=C(O)Oc1nc2ccc(SC)cc2[nH]1 | CSc1ccc2nc(OC(C)=O)[nH]c2c1 | -89 | -91 |
| S=CC=C1C=CC=CN1 | SC=Cc1ccccn1 | -5 | -8 |
| S=CCc1ccccn1 | SC=Cc1ccccn1 | -24 | -21 |
| C=CC1CCC(O)=C(F)C1 | C=CC1CCC(=O)C(F)C1 | -29 | -29 |
| C=CC1CC=C(O)C(F)C1 | C=CC1CCC(=O)C(F)C1 | -31 | -31 |
| C=C(O)Oc1cccc(OCCO)c1 | CC(=O)Oc1cccc(OCCO)c1 | -106 | -108 |
| COC(O)=C1CC(C(C)C)C(=O)O1 | COC(=O)C1CC(C(C)C)C(=O)O1 | -107 | -105 |
| COC(=O)C1CC(C(C)C)=C(O)O1 | COC(=O)C1CC(C(C)C)C(=O)O1 | -99 | -97 |
| COC(O)=C1CC(C(C)C)=C(O)O1 | COC(=O)C1CC(C(C)C)C(=O)O1 | -210 | -203 |
| O=[N+]([O-])c1ccc2c(c1)N=CC2=[N+]([O-])O | O=[N+]([O-])c1ccc2c([N+](=O)[O-])c[nH]c2c1 | -71 | -70 |
| O=[N+]([O-])c1ccc2c(c1)N=CC2[N+](=O)[O-] | O=[N+]([O-])c1ccc2c([N+](=O)[O-])c[nH]c2c1 | -71 | -69 |